## Conformers, calculated (gas phase, atoms numbered as in the SMILES, hydrogens last, machine-learned potential, ±0.1 kcal/mol)

### CCO[C@H]1N[C@@H](OC)[C@@]1(N)S

conformer: shape, relative energy (kcal/mol)
- 1: C1-C2-O3-C4 178°; C2-O3-C4-N5 171°; N5-C6-O7-C8 -68°; C6-C9-N10-H23 -168°; C6-C9-S11-H25 47°, 0.00
- 2: C1-C2-O3-C4 180°; C2-O3-C4-N5 69°; N5-C6-O7-C8 -171°; C6-C9-N10-H23 74°; C6-C9-S11-H25 51°, 0.16
- 3: C1-C2-O3-C4 77°; C2-O3-C4-N5 67°; N5-C6-O7-C8 -69°; C6-C9-N10-H23 -167°; C6-C9-S11-H25 53°, 1.02
- 4: C1-C2-O3-C4 -86°; C2-O3-C4-N5 173°; N5-C6-O7-C8 -174°; C6-C9-N10-H23 -171°; C6-C9-S11-H25 51°, 1.20
- 5: C1-C2-O3-C4 -106°; C2-O3-C4-N5 66°; N5-C6-O7-C8 -69°; C6-C9-N10-H23 -167°; C6-C9-S11-H25 52°, 1.62

### CCO[C@H]1N[C@H](SCCO)[C@@H](N(C)C)[C@@H]1O

- 1: C1-C2-O3-C4 -68°; C2-O3-C4-N5 93°; N5-C6-S7-C8 135°; C6-S7-C8-C9 90°; S7-C8-C9-O10 -71°; hydrogen bond O10-H···N12 1.87 Å, 0.00
- 2: C1-C2-O3-C4 78°; C2-O3-C4-N5 66°; N5-C6-S7-C8 125°; C6-S7-C8-C9 56°; S7-C8-C9-O10 50°; hydrogen bond O10-H···N12 1.97 Å, 0.31
- 3: C1-C2-O3-C4 180°; C2-O3-C4-N5 167°; N5-C6-S7-C8 -45°; C6-S7-C8-C9 -84°; S7-C8-C9-O10 -51°, 1.28
- 4: C1-C2-O3-C4 86°; C2-O3-C4-N5 79°; N5-C6-S7-C8 58°; C6-S7-C8-C9 78°; S7-C8-C9-O10 179°, 2.33
- 5: C1-C2-O3-C4 -176°; C2-O3-C4-N5 166°; N5-C6-S7-C8 76°; C6-S7-C8-C9 103°; S7-C8-C9-O10 -55°, 2.69

### CCO[C@H]1N[C@@H](SCCO)[C@H](N(C)C)[C@H]1O

- 1: C1-C2-O3-C4 172°; C2-O3-C4-N5 66°; N5-C6-S7-C8 -82°; C6-S7-C8-C9 47°; S7-C8-C9-O10 50°; hydrogen bond O10-H···N5 2.02 Å; hydrogen bond O16-H···O3 2.11 Å, 0.00
- 2: C1-C2-O3-C4 76°; C2-O3-C4-N5 64°; N5-C6-S7-C8 -58°; C6-S7-C8-C9 148°; S7-C8-C9-O10 -64°; hydrogen bond O16-H···O3 2.07 Å, 2.16
- 3: C1-C2-O3-C4 -177°; C2-O3-C4-N5 71°; N5-C6-S7-C8 46°; C6-S7-C8-C9 -102°; S7-C8-C9-O10 178°; hydrogen bond O16-H···O3 2.09 Å, 2.90
- 4: C1-C2-O3-C4 -84°; C2-O3-C4-N5 85°; N5-C6-S7-C8 41°; C6-S7-C8-C9 70°; S7-C8-C9-O10 45°; hydrogen bond O16-H···O3 2.07 Å, 3.80
- 5: C1-C2-O3-C4 -178°; C2-O3-C4-N5 71°; N5-C6-S7-C8 -66°; C6-S7-C8-C9 -81°; S7-C8-C9-O10 177°; hydrogen bond O16-H···O3 2.14 Å, 5.11